Tautomers (calculated, isolated molecules, 298.15 K, from a machine-learned potential, ±2 kJ/mol)

{"tautomer_a": "COC(COC(C)=O)(OC)C1CCC1", "tautomer_b": "C=C(O)OCC(OC)(OC)C1CCC1", "delta_h_a_to_b_kj_per_mol": 107, "delta_g_a_to_b_kj_per_mol": 112, "b_at_equilibrium": "<1"}
{"tautomer_a": "COC(COC(C)=O)OC", "tautomer_b": "C=C(O)OCC(OC)OC", "delta_h_a_to_b_kj_per_mol": 114, "delta_g_a_to_b_kj_per_mol": 118, "b_at_equilibrium": "<1"}
{"tautomer_a": "COC(C[N+](=O)[O-])(OC)N(C)C", "tautomer_b": "COC(C=[N+]([O-])O)(OC)N(C)C", "delta_h_a_to_b_kj_per_mol": 63, "delta_g_a_to_b_kj_per_mol": 63, "b_at_equilibrium": "<1"}
{"tautomer_a": "COC(C[N+](=O)[O-])OC", "tautomer_b": "COC(C=[N+]([O-])O)OC", "delta_h_a_to_b_kj_per_mol": 57, "delta_g_a_to_b_kj_per_mol": 55, "b_at_equilibrium": "<1"}
{"tautomer_a": "COC(C[SiH3])(CC(C)=O)OC", "tautomer_b": "COC(C=C(C)O)(C[SiH3])OC", "delta_h_a_to_b_kj_per_mol": 24, "delta_g_a_to_b_kj_per_mol": 24, "b_at_equilibrium": "<1"}
{"tautomer_a": "COC(C[SiH3])(CC(C)=O)OC", "tautomer_b": "C=C(O)CC(C[SiH3])(OC)OC", "delta_h_a_to_b_kj_per_mol": 40, "delta_g_a_to_b_kj_per_mol": 45, "b_at_equilibrium": "<1"}
{"tautomer_a": "COC(Cc1ccc(Cl)cc1)(NC(C)=O)OC", "tautomer_b": "C=C(O)NC(Cc1ccc(Cl)cc1)(OC)OC", "delta_h_a_to_b_kj_per_mol": 97, "delta_g_a_to_b_kj_per_mol": 101, "b_at_equilibrium": "<1"}
{"tautomer_a": "COC(Cc1ccc(Cl)cc1)(NC(C)=O)OC", "tautomer_b": "COC(Cc1ccc(Cl)cc1)(N=C(C)O)OC", "delta_h_a_to_b_kj_per_mol": 42, "delta_g_a_to_b_kj_per_mol": 44, "b_at_equilibrium": "<1"}
{"tautomer_a": "COC(Cc1ccco1)(OC)OC(C)=O", "tautomer_b": "C=C(O)OC(Cc1ccco1)(OC)OC", "delta_h_a_to_b_kj_per_mol": 98, "delta_g_a_to_b_kj_per_mol": 101, "b_at_equilibrium": "<1"}
{"tautomer_a": "COC(F)(CNC(C)=O)OC", "tautomer_b": "COC(F)(CN=C(C)O)OC", "delta_h_a_to_b_kj_per_mol": 56, "delta_g_a_to_b_kj_per_mol": 61, "b_at_equilibrium": "<1"}
{"tautomer_a": "COC(F)(CNC(C)=O)OC", "tautomer_b": "C=C(O)NCC(F)(OC)OC", "delta_h_a_to_b_kj_per_mol": 114, "delta_g_a_to_b_kj_per_mol": 115, "b_at_equilibrium": "<1"}